Geometry, computed (gas phase, Å, at the energy minimum)

26
C12H11NO2
H -4.53 -0.35 -0.34
N -4.55 -0.58 2.30
C -2.11 -0.47 2.04
H 3.95 0.12 1.68
H 4.23 -0.78 -0.56
O -5.64 -0.56 1.75
H -2.51 -0.15 -1.80
C -3.36 -0.46 1.45
O -4.37 -0.68 3.51
C -0.99 -0.36 1.23
C -1.13 -0.24 -0.16
H 2.95 1.88 -1.41
C 0.03 -0.12 -0.99
C -2.41 -0.24 -0.73
C 3.61 0.67 0.81
H -2.02 -0.56 3.11
C -3.53 -0.35 0.07
H 2.64 -0.87 -2.70
C 2.26 0.12 -2.44
H -0.00 -0.36 1.66
C 3.77 0.19 -0.42
C 3.33 0.90 -1.66
H 3.15 1.63 0.98
H 2.04 0.63 -3.38
C 1.03 -0.03 -1.67
H 4.19 1.04 -2.33

Structure: C=CCCC#Cc1ccc([N+](=O)[O-])cc1